**Electron affinities of radicals (computed, isolated molecules, 298.15 K, ±0.5 kcal/mol)**

radical: anion | electron affinity (kcal/mol)
- CC1CC(C[NH])CCC1=O: CC1CC(C[NH-])CCC1=O | 24.2
- C[C]1CC(CN)CCC1=O: C[C-]1CC(CN)CCC1=O | 36.4
- CC1CC(CN)C[CH]C1=O: CC1CC(CN)C[CH-]C1=O | 38.6